Computed conformers (isolated molecules, atoms numbered as in the SMILES, hydrogens last, machine-learned potential, ±0.4 kJ/mol):

**C#Cc1c(NC(=O)[C@H]2CCC[C@H]2C(F)F)ccnc1OCC**

{"conformer": "1", "shape": "C3-C4-N5-C6 176°; C4-N5-C6-O7 2°; N5-C6-C8-C9 92°; C11-C12-C13-F14 -67°; N18-C19-O20-C21 -1°", "relative_energy_kj_per_mol": 0.0}
{"conformer": "2", "shape": "C3-C4-N5-C6 -175°; C4-N5-C6-O7 -3°; N5-C6-C8-C9 140°; C11-C12-C13-F14 -61°; N18-C19-O20-C21 -3°", "relative_energy_kj_per_mol": 2.5}
{"conformer": "3", "shape": "C3-C4-N5-C6 -180°; C4-N5-C6-O7 0°; N5-C6-C8-C9 13°; C11-C12-C13-F14 -53°; N18-C19-O20-C21 -1°", "relative_energy_kj_per_mol": 2.8}
{"conformer": "4", "shape": "C3-C4-N5-C6 -174°; C4-N5-C6-O7 -6°; N5-C6-C8-C9 150°; C11-C12-C13-F14 174°; N18-C19-O20-C21 0°", "relative_energy_kj_per_mol": 5.3}
{"conformer": "5", "shape": "C3-C4-N5-C6 175°; C4-N5-C6-O7 1°; N5-C6-C8-C9 26°; C11-C12-C13-F14 57°; N18-C19-O20-C21 1°", "relative_energy_kj_per_mol": 5.9}

**C#Cc1c(NC(=O)n2nccn2)cc2ccncc2c1C**

{"conformer": "1", "shape": "C3-C4-N5-C6 180°; C4-N5-C6-O7 0°; N5-C6-N8-N9 0°", "relative_energy_kj_per_mol": 0.0}
{"conformer": "2", "shape": "C3-C4-N5-C6 -63°; C4-N5-C6-O7 1°; N5-C6-N8-N9 -178°", "relative_energy_kj_per_mol": 24.4}

**C#Cc1c(NC(C)=O)cc(O)c(B(O)O)c1OCCC=O**

{"conformer": "1", "shape": "C3-C4-N5-C6 179°; C4-N5-C6-C7 178°; C9-C10-O11-H28 180°; C10-C12-B13-O14 -171°; C12-B13-O14-H29 1°; hydrogen bond O11-H···O15 1.78 Å", "relative_energy_kj_per_mol": 0.0}
{"conformer": "2", "shape": "C3-C4-N5-C6 178°; C4-N5-C6-C7 178°; C9-C10-O11-H28 180°; C10-C12-B13-O14 15°; C12-B13-O14-H29 -175°; hydrogen bond O11-H···O14 1.81 Å", "relative_energy_kj_per_mol": 4.4}
{"conformer": "3", "shape": "C3-C4-N5-C6 179°; C4-N5-C6-C7 -177°; C9-C10-O11-H28 -179°; C10-C12-B13-O14 -8°; C12-B13-O14-H29 177°; hydrogen bond O11-H···O14 1.80 Å", "relative_energy_kj_per_mol": 5.9}
{"conformer": "4", "shape": "C3-C4-N5-C6 -149°; C4-N5-C6-C7 -1°; C9-C10-O11-H28 -180°; C10-C12-B13-O14 -175°; C12-B13-O14-H29 -6°; hydrogen bond O11-H···O15 1.74 Å", "relative_energy_kj_per_mol": 17.4}
{"conformer": "5", "shape": "C3-C4-N5-C6 -180°; C4-N5-C6-C7 -178°; C9-C10-O11-H28 -178°; C10-C12-B13-O14 170°; C12-B13-O14-H29 -179°; hydrogen bond O11-H···O15 1.77 Å", "relative_energy_kj_per_mol": 34.9}

**C#Cc1c(NC(C)=O)ccc2c1CCCO2**

{"conformer": "1", "shape": "C3-C4-N5-C6 178°; C4-N5-C6-C7 -178°", "relative_energy_kj_per_mol": 0.0}
{"conformer": "2", "shape": "C3-C4-N5-C6 133°; C4-N5-C6-C7 6°", "relative_energy_kj_per_mol": 13.9}
{"conformer": "3", "shape": "C3-C4-N5-C6 -73°; C4-N5-C6-C7 -12°", "relative_energy_kj_per_mol": 15.8}
{"conformer": "4", "shape": "C3-C4-N5-C6 65°; C4-N5-C6-C7 -177°", "relative_energy_kj_per_mol": 19.2}

**C#Cc1c(NC(F)(F)F)cnnc1C(C)=O**

{"conformer": "1", "shape": "C3-C4-N5-C6 -169°; C4-N5-C6-F7 -66°; N12-C13-C14-C15 0°", "relative_energy_kj_per_mol": 0.0}
{"conformer": "2", "shape": "C3-C4-N5-C6 -54°; C4-N5-C6-F7 110°; N12-C13-C14-C15 1°", "relative_energy_kj_per_mol": 30.6}

**C#Cc1c(NC)nc(Br)n1C(C)(C)C[C@H](C)NO**

{"conformer": "1", "shape": "C3-C4-N5-C6 157°; C8-N10-C11-C12 -62°; N10-C11-C14-C15 60°; C11-C14-C15-C16 -77°; C14-C15-N17-O18 -75°", "relative_energy_kj_per_mol": 0.0}
{"conformer": "2", "shape": "C3-C4-N5-C6 156°; C8-N10-C11-C12 -177°; N10-C11-C14-C15 38°; C11-C14-C15-C16 -171°; C14-C15-N17-O18 -175°", "relative_energy_kj_per_mol": 1.6}
{"conformer": "3", "shape": "C3-C4-N5-C6 -157°; C8-N10-C11-C12 -64°; N10-C11-C14-C15 66°; C11-C14-C15-C16 -69°; C14-C15-N17-O18 73°", "relative_energy_kj_per_mol": 6.1}
{"conformer": "4", "shape": "C3-C4-N5-C6 -158°; C8-N10-C11-C12 -121°; N10-C11-C14-C15 -64°; C11-C14-C15-C16 53°; C14-C15-N17-O18 -69°", "relative_energy_kj_per_mol": 7.2}
{"conformer": "5", "shape": "C3-C4-N5-C6 44°; C8-N10-C11-C12 -62°; N10-C11-C14-C15 58°; C11-C14-C15-C16 -84°; C14-C15-N17-O18 -75°", "relative_energy_kj_per_mol": 7.7}